Calculated positions (nm) and forces (kJ/mol/nm, ±9), distorted molecules. Atoms in the order of the SMILES, hydrogens last

# O=C[C@H](Br)CC(=O)O

Energy above the relaxed shape: 26.1 kJ/mol

| atom | x (nm) | y (nm) | z (nm) | Fx (kJ/mol/nm) | Fy (kJ/mol/nm) | Fz (kJ/mol/nm) |
| --- | --- | --- | --- | --- | --- | --- |
| O1 | -0.0257 | 0.1105 | -0.1812 | -50 | 37 | -66 |
| C2 | -0.0394 | -0.0091 | -0.1788 | 429 | 219 | 38 |
| C3 | -0.0550 | -0.0866 | -0.0499 | 2423 | 974 | 160 |
| Br4 | -0.2176 | -0.1619 | -0.0594 | -3434 | -1590 | -191 |
| C5 | -0.0435 | 0.0005 | 0.0728 | 395 | 133 | -2 |
| C6 | 0.0989 | 0.0465 | 0.0898 | -45 | 57 | 68 |
| O7 | 0.1939 | -0.0005 | 0.0330 | 32 | 0 | -7 |
| O8 | 0.1084 | 0.1456 | 0.1800 | 36 | 17 | 3 |
| H9 | -0.0429 | -0.0693 | -0.2709 | -47 | -19 | 0 |
| H10 | 0.0153 | -0.1694 | -0.0481 | 301 | 199 | 15 |
| H11 | -0.1086 | 0.0873 | 0.0654 | -17 | -4 | -14 |
| H12 | -0.0719 | -0.0551 | 0.1620 | -10 | -18 | -1 |
| H13 | 0.2021 | 0.1684 | 0.1862 | -14 | -5 | 0 |

Bond to hydrogen, length, relaxed length, force on H away from its neighbour:
C2–H9 0.1101 0.1101 12
C3–H10 0.1086 0.1086 43
C5–H11 0.1088 0.1088 8
C5–H12 0.1089 0.1089 11
O8–H13 0.0966 0.0966 -15

# C=C/C=C(/Cl)C(=O)[S@](C)=O

Energy above the relaxed shape: 83.4 kJ/mol

| atom | x (nm) | y (nm) | z (nm) | Fx (kJ/mol/nm) | Fy (kJ/mol/nm) | Fz (kJ/mol/nm) |
| --- | --- | --- | --- | --- | --- | --- |
| C1 | 0.0454 | -0.2541 | -0.2222 | 5732 | -371 | -219 |
| C2 | 0.0307 | -0.1701 | -0.1248 | -2621 | 2180 | 2382 |
| C3 | 0.1389 | -0.1038 | -0.0505 | -865 | -1034 | -868 |
| C4 | 0.1265 | -0.0171 | 0.0494 | -1125 | 416 | -351 |
| Cl5 | 0.2632 | 0.0522 | 0.1208 | 531 | 284 | 470 |
| C6 | -0.0090 | 0.0311 | 0.0980 | 2943 | 90 | 474 |
| O7 | -0.0992 | -0.0417 | 0.1170 | -1982 | -1191 | 65 |
| S8 | -0.0077 | 0.2051 | 0.1530 | -58 | 746 | -1308 |
| C9 | -0.1826 | 0.2185 | 0.1236 | 801 | 1378 | 4775 |
| O10 | 0.0607 | 0.2793 | 0.0428 | -31 | -65 | 560 |
| H11 | 0.1545 | -0.2799 | -0.2478 | -1753 | 124 | -10 |
| H12 | -0.0291 | -0.2993 | -0.2708 | -2574 | -1498 | -1694 |
| H13 | -0.0777 | -0.1491 | -0.0990 | 1517 | 74 | 39 |
| H14 | 0.2364 | -0.1327 | -0.0826 | 680 | -33 | -98 |
| H15 | -0.2278 | 0.1597 | 0.2016 | -300 | -841 | -88 |
| H16 | -0.2104 | 0.3166 | 0.1592 | 103 | 612 | -516 |
| H17 | -0.2127 | 0.1979 | 0.0312 | -999 | -869 | -3610 |

Bond to hydrogen, length, relaxed length, force on H away from its neighbour:
C1–H11 0.1150 0.1081 -1689
C1–H12 0.0998 0.1079 3426
C2–H13 0.1134 0.1079 -1428
C3–H14 0.1066 0.1084 660
C9–H15 0.1076 0.1086 522
C9–H16 0.1080 0.1085 359
C9–H17 0.0993 0.1087 3841

# B(Cc1ccncc1)C1CC1

Energy above the relaxed shape: 965.1 kJ/mol

| atom | x (nm) | y (nm) | z (nm) | Fx (kJ/mol/nm) | Fy (kJ/mol/nm) | Fz (kJ/mol/nm) |
| --- | --- | --- | --- | --- | --- | --- |
| B1 | 0.1109 | 0.0974 | 0.0319 | 1345 | 4293 | -5 |
| C2 | -0.0159 | 0.1622 | -0.0393 | 1959 | 4128 | 1346 |
| C3 | -0.1186 | 0.0772 | -0.0708 | -6033 | -6437 | 1819 |
| C4 | -0.1197 | -0.0152 | -0.1805 | -3652 | 174 | 3211 |
| C5 | -0.2261 | -0.1121 | -0.1827 | 5962 | -904 | -8593 |
| N6 | -0.3072 | -0.1468 | -0.0928 | -1318 | -15673 | -18036 |
| C7 | -0.3137 | -0.0799 | -0.0097 | -1577 | 19102 | 26734 |
| C8 | -0.2266 | 0.0324 | 0.0355 | 3342 | -1172 | -9073 |
| C9 | 0.1495 | -0.0407 | 0.0705 | -1927 | 672 | -837 |
| C10 | 0.2996 | -0.0576 | 0.0573 | -12897 | -16882 | 6288 |
| C11 | 0.2330 | -0.0540 | 0.1911 | 2983 | 5902 | -235 |
| H12 | 0.2067 | 0.2077 | 0.0554 | -1690 | -2467 | -305 |
| H13 | 0.0144 | 0.2162 | -0.1289 | 694 | -89 | -317 |
| H14 | -0.0551 | 0.2566 | 0.0181 | 794 | -1689 | -306 |
| H15 | -0.0457 | -0.0075 | -0.2505 | 1317 | -91 | -2111 |
| H16 | -0.2283 | -0.1768 | -0.2855 | 121 | 1355 | 2442 |
| H17 | -0.3794 | -0.0785 | 0.0817 | -682 | -1540 | -919 |
| H18 | -0.2139 | 0.0925 | 0.1128 | -828 | 1895 | 3946 |
| H19 | 0.0730 | -0.1224 | 0.0631 | 1229 | 523 | -555 |
| H20 | 0.3629 | -0.0126 | 0.0256 | 12344 | 10196 | -6333 |
| H21 | 0.3160 | -0.1883 | 0.0218 | -163 | 3937 | 936 |
| H22 | 0.2023 | -0.1264 | 0.2507 | -392 | -3592 | 2156 |
| H23 | 0.2631 | 0.0411 | 0.2529 | -929 | -1639 | -1252 |

Bond to hydrogen, length, relaxed length, force on H away from its neighbour:
B1–H12 0.1480 0.1199 -2981
C2–H13 0.1089 0.1095 410
C2–H14 0.1172 0.1096 -1775
C4–H15 0.1022 0.1082 2394
C5–H16 0.1215 0.1083 -2790
C7–H17 0.1126 0.1083 -367
C8–H18 0.0987 0.1083 4136
C9–H19 0.1122 0.1082 -1183
C10–H20 0.0839 0.1079 17178
C10–H21 0.1364 0.1079 -4035
C11–H22 0.0987 0.1079 4060
C11–H23 0.1173 0.1078 -2226

# CC#C[C@H]1N[C@H]1OC(C)=O

Energy above the relaxed shape: 744.0 kJ/mol

| atom | x (nm) | y (nm) | z (nm) | Fx (kJ/mol/nm) | Fy (kJ/mol/nm) | Fz (kJ/mol/nm) |
| --- | --- | --- | --- | --- | --- | --- |
| C1 | 0.0418 | -0.2913 | 0.0615 | 3907 | -5322 | 8223 |
| C2 | 0.0617 | -0.1671 | 0.1074 | 1435 | 11865 | 651 |
| C3 | 0.0736 | -0.0360 | 0.1231 | -606 | -10603 | -649 |
| C4 | 0.0837 | 0.0946 | 0.1575 | 977 | 796 | -3568 |
| N5 | 0.1873 | 0.1745 | 0.0771 | 1664 | -2970 | -4583 |
| C6 | 0.0528 | 0.1703 | 0.0233 | 3193 | 10957 | 16186 |
| O7 | 0.0099 | 0.1511 | -0.0851 | -3888 | -4510 | -9468 |
| C8 | -0.1206 | 0.1076 | -0.0837 | -5396 | 3803 | 4066 |
| C9 | -0.1722 | 0.0605 | -0.2177 | 2467 | -1610 | 1457 |
| O10 | -0.2012 | 0.1464 | 0.0199 | 4635 | -2819 | -5542 |
| H11 | 0.1354 | -0.3617 | 0.0570 | -671 | 1535 | 261 |
| H12 | 0.0021 | -0.3382 | 0.1739 | 142 | 336 | -3167 |
| H13 | -0.0002 | -0.3248 | -0.0165 | -4219 | -1356 | -5399 |
| H14 | 0.0822 | 0.1252 | 0.2573 | -770 | 864 | 1022 |
| H15 | 0.2221 | 0.1173 | -0.0143 | 707 | 342 | 3119 |
| H16 | 0.0372 | 0.2863 | 0.0734 | -1521 | -2348 | -1767 |
| H17 | -0.1271 | 0.1330 | -0.2967 | -1382 | -1619 | 1021 |
| H18 | -0.2758 | 0.0364 | -0.1966 | -345 | 882 | -925 |
| H19 | -0.1268 | -0.0474 | -0.2166 | -328 | 1777 | -935 |

Bond to hydrogen, length, relaxed length, force on H away from its neighbour:
C1–H11 0.1172 0.1088 -1468
C1–H12 0.1281 0.1090 -2946
C1–H13 0.0947 0.1088 6797
C4–H14 0.1044 0.1080 1241
N5–H15 0.1133 0.1016 -2472
C6–H16 0.1273 0.1080 -2648
C9–H17 0.1163 0.1087 -2238
C9–H18 0.1084 0.1083 -46
C9–H19 0.1171 0.1089 -1774

# Nc1ccc(/C=C(\C=O)C2CC2)cc1

Energy above the relaxed shape: 49.0 kJ/mol

| atom | x (nm) | y (nm) | z (nm) | Fx (kJ/mol/nm) | Fy (kJ/mol/nm) | Fz (kJ/mol/nm) |
| --- | --- | --- | --- | --- | --- | --- |
| N1 | -0.3371 | 0.3501 | -0.0752 | 25 | 29 | -3 |
| C2 | -0.2509 | 0.2425 | -0.0560 | -8 | -10 | 1 |
| C3 | -0.2941 | 0.1117 | -0.0799 | 25 | 10 | 8 |
| C4 | -0.2062 | 0.0055 | -0.0672 | 20 | 41 | 43 |
| C5 | -0.0733 | 0.0249 | -0.0279 | -273 | 140 | -113 |
| C6 | 0.0154 | -0.0911 | -0.0152 | -4696 | 848 | -4505 |
| C7 | 0.1052 | -0.1092 | 0.0686 | 7017 | -1626 | 6434 |
| C8 | 0.1270 | -0.0228 | 0.1938 | -482 | 67 | -645 |
| O9 | 0.2190 | -0.0315 | 0.2727 | -333 | -250 | -624 |
| C10 | 0.2077 | -0.2248 | 0.0711 | -970 | 659 | -672 |
| C11 | 0.3354 | -0.2105 | -0.0081 | -191 | 121 | 20 |
| C12 | 0.2284 | -0.3058 | -0.0535 | 124 | -187 | 88 |
| C13 | -0.0304 | 0.1564 | -0.0074 | 19 | -69 | -23 |
| C14 | -0.1174 | 0.2634 | -0.0209 | -23 | 30 | -6 |
| H15 | -0.4348 | 0.3285 | -0.0653 | -10 | -7 | 5 |
| H16 | -0.3119 | 0.4338 | -0.0253 | -10 | -18 | -4 |
| H17 | -0.3966 | 0.0938 | -0.1096 | -17 | 1 | -9 |
| H18 | -0.2415 | -0.0950 | -0.0864 | 4 | -8 | -4 |
| H19 | -0.0002 | -0.1692 | -0.0889 | -79 | 20 | -147 |
| H20 | 0.0454 | 0.0490 | 0.2108 | -5 | 58 | 174 |
| H21 | 0.2191 | -0.2770 | 0.1650 | -169 | 133 | 27 |
| H22 | 0.3475 | -0.1194 | -0.0647 | 30 | 4 | -25 |
| H23 | 0.4257 | -0.2506 | 0.0351 | 5 | 6 | 21 |
| H24 | 0.2461 | -0.4116 | -0.0411 | 19 | 4 | -48 |
| H25 | 0.1731 | -0.2796 | -0.1423 | -31 | 10 | -4 |
| H26 | 0.0733 | 0.1757 | 0.0163 | 10 | 3 | 7 |
| H27 | -0.0814 | 0.3644 | -0.0059 | -2 | -10 | 1 |

Bond to hydrogen, length, relaxed length, force on H away from its neighbour:
N1–H15 0.1005 0.1005 12
N1–H16 0.1007 0.1007 -19
C3–H17 0.1082 0.1082 18
C4–H18 0.1082 0.1082 7
C6–H19 0.1085 0.1085 97
C8–H20 0.1100 0.1100 68
C10–H21 0.1080 0.1080 -59
C11–H22 0.1079 0.1079 20
C11–H23 0.1078 0.1078 10
C12–H24 0.1080 0.1080 -6
C12–H25 0.1078 0.1078 22
C13–H26 0.1081 0.1081 12
C14–H27 0.1083 0.1083 -10

# O=CNC(=O)NCF

Energy above the relaxed shape: 93.0 kJ/mol

| atom | x (nm) | y (nm) | z (nm) | Fx (kJ/mol/nm) | Fy (kJ/mol/nm) | Fz (kJ/mol/nm) |
| --- | --- | --- | --- | --- | --- | --- |
| O1 | 0.2115 | 0.1020 | 0.0112 | 2839 | -1580 | -4208 |
| C2 | 0.1486 | 0.1284 | 0.1048 | 214 | 3268 | 2790 |
| N3 | 0.0253 | 0.0872 | 0.1297 | -2413 | 171 | 1854 |
| C4 | -0.0681 | 0.0147 | 0.0535 | 5171 | -797 | -2686 |
| O5 | -0.1766 | -0.0021 | 0.0933 | -2577 | -550 | 341 |
| N6 | -0.0018 | -0.0404 | -0.0635 | -3705 | -782 | 1342 |
| C7 | -0.0782 | -0.1315 | -0.1460 | -1747 | 4143 | -1600 |
| F8 | -0.0520 | -0.2567 | -0.1267 | 778 | -2889 | 792 |
| H9 | 0.1929 | 0.2110 | 0.1709 | -1017 | -1152 | 210 |
| H10 | -0.0179 | 0.1198 | 0.2154 | 163 | 65 | -161 |
| H11 | 0.0838 | -0.0062 | -0.0970 | 1152 | 602 | 165 |
| H12 | -0.1864 | -0.1095 | -0.1302 | 678 | -390 | 358 |
| H13 | -0.0654 | -0.1080 | -0.2548 | 460 | -110 | 802 |

Bond to hydrogen, length, relaxed length, force on H away from its neighbour:
C2–H9 0.1147 0.1097 -1101
N3–H10 0.1014 0.1007 -185
N6–H11 0.0981 0.1011 1159
C7–H12 0.1115 0.1085 -684
C7–H13 0.1120 0.1086 -749